Relaxed molecules: calculated positions (Å); atoms in the order of the SMILES, hydrogens last

N1: at (-0.311, 0.298, -1.840)
C2: at (-0.470, -0.627, -0.749)
O3: at (-0.941, -1.912, -1.164)
C4: at (0.877, -0.902, -0.094)
C5: at (1.500, 0.322, 0.502)
C6: at (2.362, 0.233, 1.677)
O7: at (1.015, 0.702, 1.798)
C8: at (-1.460, -0.069, 0.247)
C9: at (-1.724, 1.353, 0.398)
O10: at (-2.634, 0.511, -0.338)
H11: at (-1.221, 0.571, -2.191)
H12: at (0.198, -0.151, -2.589)
H13: at (-1.836, -1.795, -1.495)
H14: at (1.537, -1.322, -0.856)
H15: at (0.743, -1.658, 0.680)
H16: at (1.635, 1.160, -0.172)
H17: at (3.122, 0.985, 1.846)
H18: at (2.544, -0.738, 2.121)
H19: at (-1.657, -0.728, 1.085)
H20: at (-2.108, 1.713, 1.342)
H21: at (-1.170, 2.055, -0.207)

Bonds of each atom but hydrogen, with their lengths:
N1: C2 1.439, H11 1.013, H12 1.011
C2: N1 1.439, O3 1.430, C4 1.523, C8 1.511
O3: C2 1.430, H13 0.961
C4: C2 1.523, C5 1.497, H14 1.092, H15 1.090
C5: C4 1.497, C6 1.460, O7 1.435, H16 1.084
C6: C5 1.460, O7 1.431, H17 1.082, H18 1.083
O7: C5 1.435, C6 1.431
C8: C2 1.511, C9 1.454, O10 1.434, H19 1.084
C9: C8 1.454, O10 1.442, H20 1.081, H21 1.080
O10: C8 1.434, C9 1.442

SMILES: N[C@@](O)(C[C@@H]1CO1)[C@H]1CO1

---

C1: at (0.565, -1.707, -1.575)
C2: at (-0.186, -0.627, -1.339)
C3: at (-1.221, -0.626, -0.245)
O4: at (-1.214, 0.553, 0.553)
C5: at (-0.201, 0.713, 1.414)
C6: at (0.820, -0.122, 1.655)
C7: at (1.793, 0.276, 2.675)
O8: at (1.775, 1.287, 3.334)
O9: at (2.764, -0.655, 2.814)
S10: at (0.065, 0.840, -2.272)
C11: at (-1.621, 1.455, -2.456)
H12: at (1.249, -1.746, -2.409)
H13: at (0.512, -2.566, -0.918)
H14: at (-1.092, -1.509, 0.385)
H15: at (-2.220, -0.652, -0.675)
H16: at (-0.282, 1.643, 1.959)
H17: at (0.980, -1.048, 1.132)
H18: at (3.357, -0.315, 3.496)
H19: at (-2.245, 0.738, -2.983)
H20: at (-1.541, 2.360, -3.055)
H21: at (-2.051, 1.707, -1.491)

Bonds of each atom but hydrogen, with their lengths:
C1: C2 1.336, H12 1.079, H13 1.083
C2: C1 1.336, C3 1.506, S10 1.757
C3: C2 1.506, O4 1.424, H14 1.092, H15 1.088
O4: C3 1.424, C5 1.339
C5: O4 1.339, C6 1.341, H16 1.081
C6: C5 1.341, C7 1.465, H17 1.075
C7: C6 1.465, O8 1.207, O9 1.352
O8: C7 1.207
O9: C7 1.352, H18 0.966
S10: C2 1.757, C11 1.804
C11: S10 1.804, H19 1.087, H20 1.088, H21 1.086

Double bonds: C1=C2, C5=C6, C7=O8

SMILES: C=C(CO/C=C/C(=O)O)SC

---

N1: at (-3.232, 1.428, 3.001)
C2: at (-1.799, 1.651, 2.798)
C3: at (-1.461, 1.476, 1.355)
C4: at (-0.529, 0.626, 0.902)
C5: at (-0.207, 0.458, -0.499)
C6: at (0.737, -0.387, -0.958)
C7: at (1.035, -0.525, -2.369)
C8: at (1.931, -1.358, -2.925)
C9: at (2.793, -2.328, -2.198)
F10: at (4.112, -2.185, -2.622)
H11: at (-3.459, 0.462, 2.807)
H12: at (-3.484, 1.605, 3.964)
H13: at (-1.155, 1.001, 3.400)
H14: at (-1.588, 2.681, 3.098)
H15: at (-2.034, 2.072, 0.653)
H16: at (0.030, 0.024, 1.613)
H17: at (-0.774, 1.053, -1.209)
H18: at (1.293, -0.978, -0.240)
H19: at (0.461, 0.112, -3.030)
H20: at (2.051, -1.356, -4.001)
H21: at (2.502, -3.356, -2.418)
H22: at (2.778, -2.178, -1.121)

Bonds of each atom but hydrogen, with their lengths:
N1: C2 1.464, H11 1.011, H12 1.011
C2: N1 1.464, C3 1.492, H13 1.095, H14 1.093
C3: C2 1.492, C4 1.340, H15 1.085
C4: C3 1.340, C5 1.447, H16 1.086
C5: C4 1.447, C6 1.348, H17 1.086
C6: C5 1.348, C7 1.449, H18 1.083
C7: C6 1.449, C8 1.344, H19 1.083
C8: C7 1.344, C9 1.487, H20 1.083
C9: C8 1.487, F10 1.393, H21 1.091, H22 1.087
F10: C9 1.393

Double bonds: C3=C4, C5=C6, C7=C8

SMILES: NC/C=C/C=C/C=C\CF